Enthalpies of homolysis (computed, isolated molecules, 298.15 K, machine-learned potential, ±0.5 kcal/mol):

**CSC(N)C(=O)NCN(C)C**

| bond | radicals formed | enthalpy of homolysis (kcal/mol) |
| --- | --- | --- |
| N-H | CSC(N)C(=O)[N]CN(C)C + [H] | 107.2 |
| N-H | CSC([NH])C(=O)NCN(C)C + [H] | 99.3 |
| C-N | CSC(N)[C]=O + CN(C)C[NH] | 97.7 |
| C-H | [CH2]SC(N)C(=O)NCN(C)C + [H] | 94.2 |
| C-H | [CH2]N(C)CNC(=O)C(N)SC + [H] | 91.6 |
| C-H | CSC(N)C(=O)N[CH]N(C)C + [H] | 91.5 |
| C-N | CSC(N)C([NH])=O + [CH2]N(C)C | 89.1 |
| C-N | C[N]CNC(=O)C(N)SC + [CH3] | 79.4 |
| C-H | CS[C](N)C(=O)NCN(C)C + [H] | 77.9 |
| C-C | CS[CH]N + CN(C)CN[C]=O | 77.0 |
| C-N | CS[CH]C(=O)NCN(C)C + [NH2] | 74.9 |
| C-S | [CH3] + CN(C)CNC(=O)C(N)[S] | 74.5 |
| C-N | [CH2]NC(=O)C(N)SC + C[N]C | 74.2 |
| C-S | C[S] + CN(C)CNC(=O)[CH]N | 55.8 |

**CSC(N)C(=O)NCS**

| bond | radicals formed | enthalpy of homolysis (kcal/mol) |
| --- | --- | --- |
| N-H | CSC(N)C(=O)[N]CS + [H] | 108.5 |
| N-H | CSC([NH])C(=O)NCS + [H] | 101.5 |
| C-N | CSC(N)[C]=O + [NH]CS | 99.4 |
| C-H | [CH2]SC(N)C(=O)NCS + [H] | 95.2 |
| C-H | CSC(N)C(=O)N[CH]S + [H] | 92.2 |
| C-N | CSC(N)C([NH])=O + [CH2]S | 91.4 |
| S-H | CSC(N)C(=O)NC[S] + [H] | 88.2 |
| C-C | CS[CH]N + O=[C]NCS | 81.0 |
| C-H | CS[C](N)C(=O)NCS + [H] | 79.2 |
| C-N | CS[CH]C(=O)NCS + [NH2] | 76.5 |
| C-S | [CH3] + NC([S])C(=O)NCS | 76.5 |
| C-S | [CH2]NC(=O)C(N)SC + [SH] | 69.6 |
| C-S | C[S] + N[CH]C(=O)NCS | 60.9 |

**CSC(N)C(=O)NCS(C)(=O)=O**

| bond | radicals formed | enthalpy of homolysis (kcal/mol) |
| --- | --- | --- |
| N-H | CSC(N)C(=O)[N]CS(C)(=O)=O + [H] | 111.0 |
| C-H | [CH2]S(=O)(=O)CNC(=O)C(N)SC + [H] | 104.4 |
| N-H | CSC([NH])C(=O)NCS(C)(=O)=O + [H] | 101.9 |
| C-N | CSC(N)[C]=O + CS(=O)(=O)C[NH] | 100.4 |
| C-N | CSC(N)C([NH])=O + [CH2]S(C)(=O)=O | 99.8 |
| C-H | [CH2]SC(N)C(=O)NCS(C)(=O)=O + [H] | 95.1 |
| C-H | CSC(N)C(=O)N[CH]S(C)(=O)=O + [H] | 93.8 |
| C-C | CS[CH]N + CS(=O)(=O)CN[C]=O | 81.3 |
| C-H | CS[C](N)C(=O)NCS(C)(=O)=O + [H] | 78.5 |
| C-N | CS[CH]C(=O)NCS(C)(=O)=O + [NH2] | 75.8 |
| C-S | [CH3] + CS(=O)(=O)CNC(=O)C(N)[S] | 75.7 |
| C-S | CSC(N)C(=O)NC[S](=O)=O + [CH3] | 73.0 |
| C-S | [CH2]NC(=O)C(N)SC + C[S](=O)=O | 66.1 |
| C-S | C[S] + CS(=O)(=O)CNC(=O)[CH]N | 60.0 |